Computed positions (Å), displacements from the relaxed shape (Å), forces (kcal/mol/Å, ±0.2) and work on the way back, half of force times distance (kcal/mol), a distorted molecule. Atoms in the order of the SMILES, hydrogens last

CC(=O)O[C@H](Cc1ccco1)S(C)(=O)=O

| atom | x (Å) | y (Å) | z (Å) | dx (Å) | dy (Å) | dz (Å) | Fx (kcal/mol/Å) | Fy (kcal/mol/Å) | Fz (kcal/mol/Å) | work (kcal/mol) |
| --- | --- | --- | --- | --- | --- | --- | --- | --- | --- | --- |
| C1 | -0.646 | -2.859 | 0.746 | 0.022 | -0.026 | -0.024 | -5.0 | 38.8 | 17.8 | 0.8 |
| C2 | -0.655 | -1.347 | 1.098 | 0.009 | 0.020 | 0.034 | 12.7 | -62.0 | -34.2 | 1.1 |
| O3 | -1.457 | -0.795 | 1.763 | 0.006 | -0.022 | 0.026 | -23.2 | 23.5 | 23.9 | 0.0 |
| O4 | 0.379 | -0.769 | 0.467 | -0.014 | 0.000 | 0.015 | 5.1 | 19.3 | -1.6 | 0.0 |
| C5 | 0.423 | 0.655 | 0.517 | -0.028 | 0.008 | 0.012 | 59.3 | -19.6 | -23.8 | 1.1 |
| C6 | 0.865 | 1.167 | -0.855 | -0.007 | -0.002 | 0.004 | -2.0 | 15.6 | -8.2 | 0.0 |
| C7 | -0.196 | 0.842 | -1.877 | -0.048 | 0.004 | 0.007 | 58.6 | -12.2 | 1.7 | 1.4 |
| C8 | -0.163 | 0.047 | -2.995 | -0.017 | 0.005 | -0.014 | 23.5 | -0.6 | 13.5 | 0.3 |
| C9 | -1.444 | 0.125 | -3.568 | 0.020 | 0.003 | -0.028 | -42.1 | 14.7 | 2.6 | 0.4 |
| C10 | -2.138 | 0.988 | -2.733 | 0.023 | 0.033 | 0.001 | -22.4 | -15.3 | -28.2 | 0.5 |
| O11 | -1.372 | 1.427 | -1.704 | 0.005 | 0.024 | 0.011 | -22.7 | -0.6 | -10.2 | 0.1 |
| S12 | 1.689 | 1.155 | 1.710 | 0.008 | -0.003 | -0.013 | 14.8 | -43.7 | 21.7 | 0.0 |
| C13 | 1.110 | 0.421 | 3.246 | -0.002 | -0.020 | 0.015 | 12.5 | 10.7 | -34.8 | 0.4 |
| O14 | 1.562 | 2.563 | 1.842 | -0.002 | -0.021 | 0.021 | 3.3 | 23.5 | -4.1 | 0.3 |
| O15 | 2.956 | 0.517 | 1.393 | 0.022 | -0.040 | 0.017 | -26.7 | 17.3 | -1.6 | 0.7 |
| H16 | 0.321 | -3.241 | 1.004 | 0.009 | 0.014 | 0.028 | 12.8 | -7.1 | -3.0 | 0.0 |
| H17 | -1.383 | -3.317 | 1.379 | 0.047 | 0.002 | 0.011 | -9.1 | -7.5 | -0.8 | 0.2 |
| H18 | -0.850 | -2.979 | -0.311 | 0.026 | -0.001 | -0.023 | 0.0 | -2.1 | -0.9 | 0.0 |
| H19 | -0.479 | 1.078 | 0.808 | 0.026 | 0.021 | -0.021 | -39.2 | 14.4 | 15.4 | 0.5 |
| H20 | 1.835 | 0.715 | -1.160 | 0.012 | 0.000 | -0.026 | -16.0 | 7.0 | 7.4 | 0.2 |
| H21 | 0.985 | 2.286 | -0.762 | -0.029 | 0.038 | 0.023 | -0.4 | -25.8 | -4.3 | 0.5 |
| H22 | 0.701 | -0.511 | -3.353 | 0.011 | 0.017 | -0.008 | -7.6 | 4.8 | 5.2 | 0.0 |
| H23 | -1.881 | -0.393 | -4.447 | -0.045 | -0.021 | -0.027 | 13.3 | 13.4 | 19.9 | 0.7 |
| H24 | -3.174 | 1.319 | -2.760 | -0.002 | 0.000 | -0.018 | 11.0 | -0.3 | 2.8 | 0.0 |
| H25 | 0.118 | 0.751 | 3.393 | 0.025 | -0.015 | -0.027 | -23.1 | 6.2 | 8.0 | 0.4 |
| H26 | 1.192 | -0.631 | 3.170 | 0.013 | 0.010 | 0.007 | -1.2 | -23.9 | -2.2 | 0.1 |
| H27 | 1.786 | 0.772 | 3.980 | -0.004 | -0.043 | -0.014 | 13.7 | 11.5 | 18.3 | 0.4 |

Sum of the work: 10.4 kcal/mol. Energy above the relaxed shape: 10.4 kcal/mol